Geometry of Oc1ccccc1[C@H](O)[C@@H]1CC[C@@H](C(F)F)C1, C13H16F2O2 (computed, gas phase, Å, at the energy minimum):

Rotational constants (GHz): 0.862, 0.264, 0.239

33
Oc1ccccc1[C@H](O)[C@@H]1CC[C@@H](C(F)F)C1 C13H16F2O2
O 2.7610 0.5514 -1.2096
C 2.2819 -0.6813 -0.9025
C 3.1857 -1.5972 -0.3669
C 2.7706 -2.8771 -0.0341
C 1.4508 -3.2644 -0.2481
C 0.5568 -2.3486 -0.7837
C 0.9424 -1.0448 -1.1010
C -0.0916 -0.0718 -1.6163
O 0.4625 0.8239 -2.5981
C -0.7311 0.8086 -0.5486
C 0.2067 1.6444 0.3204
C -0.7278 2.1606 1.4146
C -1.7085 0.9960 1.6775
C -3.1224 1.4889 1.8187
F -3.5641 2.0266 0.6446
F -3.9620 0.4565 2.1085
C -1.5426 0.0268 0.4872
H 2.0793 1.0080 -1.7256
H 4.2094 -1.2819 -0.2252
H 3.4819 -3.5770 0.3810
H 1.1257 -4.2658 -0.0069
H -0.4714 -2.6412 -0.9585
H -0.8939 -0.6498 -2.0848
H 0.6996 0.3044 -3.3708
H -1.4037 1.4884 -1.0793
H 0.7028 2.4470 -0.2219
H 0.9762 1.0030 0.7554
H -0.1994 2.4674 2.3151
H -1.2781 3.0259 1.0413
H -1.4698 0.4940 2.6150
H -3.2474 2.2462 2.5929
H -2.5000 -0.3185 0.0994
H -0.9792 -0.8484 0.8104